# Isomers of C16H11N3O2 (calculated, isolated molecules, 298.15 K, ±4 kJ/mol)

isomer                                 ΔH relative to the lowest isomer listed (kJ/mol)
O=C(Oc1ccc2ncccc2c1)[C@@H]1Cc2cncnc21  0.0
c1ccc2nc(COc3nncc4occc34)ccc2c1        34.3
O=C(Cc1ccc2oncc2c1)c1cccc2n[nH]cc12    53.2
C#Cc1c(C)ccc2cc3nnnc(C(=O)OC)c3cc12    186.0